**Electron affinities of radicals, computed (gas phase, 298.15 K, from a machine-learned potential, ±0.5 kcal/mol)**

radical,anion,electron affinity (kcal/mol)
C[CH]C(=O)S,C[CH-]C(=O)S,45.5
CCC(=O)[S],CCC(=O)[S-],65.5
[CH2]C(=O)NCCCCCC#N,[CH2-]C(=O)NCCCCCC#N,43.8
CC(=O)[N]CCCCCC#N,CC(=O)[N-]CCCCCC#N,70.1
CC(=O)NCCCC[CH]C#N,CC(=O)NCCCC[CH-]C#N,35.4
CC(C)C(C)CC[S],CC(C)C(C)CC[S-],48.6
C=C[C]1CCC(C#CC)C1=O,C=C[C-]1CCC(C#CC)C1=O,44.7
C=CC1CC[C](C#CC)C1=O,C=CC1CC[C-](C#CC)C1=O,44.3
[CH2]C(=O)N1CC(C(C)(C)C)CC1=O,[CH2-]C(=O)N1CC(C(C)(C)C)CC1=O,45.9
CC(=O)N1CC(C(C)(C)C)[CH]C1=O,CC(=O)N1CC(C(C)(C)C)[CH-]C1=O,50.5
[CH2]C(=O)OCC(CC=O)Oc1ccccc1,[CH2-]C(=O)OCC(CC=O)Oc1ccccc1,52.3
CC(=O)OCC([CH]C=O)Oc1ccccc1,CC(=O)OCC([CH-]C=O)Oc1ccccc1,60.3
Cc1cccc(O[CH]C(N)=O)c1,Cc1cccc(O[CH-]C(N)=O)c1,34.7
Cc1cccc(OCC([NH])=O)c1,Cc1cccc(OCC([NH-])=O)c1,73.7